## Computed heats of reaction (gas phase, 298.15 K, from a machine-learned potential, ±0.6 kcal/mol)

| reaction | type | heat of reaction (kcal/mol) | ΔG (kcal/mol) | log10 K |
| --- | --- | --- | --- | --- |
| CCC(O)C(O)P(C)C ⇌ CCC(=O)C(O)P(C)C + [H][H] | loss of hydrogen from the alcohol | 11.4 | 2.5 | -1.8 |
| CCC(O)C(O)P(C)C + ClCl ⇌ CCC(O)C(O)P(C)CCl + Cl | chlorination of a saturated carbon | -26.4 | -25.2 | 18.5 |
| CCC(O)C(O)P(C)C ⇌ CCC(O)C(=O)P(C)C + [H][H] | loss of hydrogen from the alcohol | 14.4 | 5.7 | -4.2 |
| CCC(O)C(O)P(C)C ⇌ CC=CC(O)P(C)C + O | loss of water | 11.1 | -0.6 | 0.4 |
| CCC(O)C(O)SC + OO ⇌ CCC(O)C(O)S(C)=O + O | oxidation of the sulfur atom with hydrogen peroxide | -53.6 | -51.1 | 37.4 |
| CCC(O)C(O)SC ⇌ CCC(O)C(=O)SC + [H][H] | loss of hydrogen from the alcohol | 8.3 | -0.3 | 0.3 |
| CCC(O)C(O)SC ⇌ CCC=C(O)SC + O | loss of water | 10.0 | -2.0 | 1.4 |
| CCC(O)C(O)SC + ClCl ⇌ CCC(O)C(O)SCCl + Cl | chlorination of a saturated carbon | -27.1 | -26.2 | 19.2 |
| CCCC(O)CO ⇌ CCCC(O)C=O + [H][H] | loss of hydrogen from the alcohol | 17.3 | 8.8 | -6.5 |
| CCCC(O)CO ⇌ CCC=CCO + O | loss of water | 11.7 | 0.2 | -0.2 |
| CCCC(O)CO + ClCl ⇌ CC(Cl)CC(O)CO + Cl | chlorination of a saturated carbon | -32.6 | -31.7 | 23.3 |
| CCCC(O)CO + ClCl ⇌ CCCC(O)(Cl)CO + Cl | chlorination of a saturated carbon | -36.8 | -35.5 | 26.0 |
| CN(C)C(O)C(O)CF + C ⇌ CC(O)C(O)N(C)C + CF | exchange of groups with methane | 5.3 | 3.7 | -2.7 |
| CN(C)C(O)C(O)CF ⇌ CN(C)C(O)C(=O)CF + [H][H] | loss of hydrogen from the alcohol | 18.6 | 9.5 | -7.0 |
| CN(C)C(O)C(O)CF + C ⇌ CC(O)N(C)C + OCCF | exchange of groups with methane | 7.1 | 4.6 | -3.4 |
| CN(C)C(O)C(O)CF + ClCl ⇌ CN(C)C(O)C(O)(Cl)CF + Cl | chlorination of a saturated carbon | -30.6 | -29.8 | 21.8 |
| CN(C)C(O)C(O)CO ⇌ CN(C)C(O)C(O)C=O + [H][H] | loss of hydrogen from the alcohol | 19.3 | 10.4 | -7.6 |
| CN(C)C(O)C(O)CO ⇌ C=C(O)C(O)N(C)C + O | loss of water | 5.6 | -5.3 | 3.9 |
| CN(C)C(O)C(O)CO + C ⇌ CC(O)C(O)N(C)C + CO | exchange of groups with methane | 7.7 | 5.3 | -3.9 |
| CN(C)C(O)C(O)CO ⇌ CN(C)C(O)=CCO + O | loss of water | 5.8 | -5.6 | 4.1 |
| CN(C)CC(O)C(O)P(C)C ⇌ CN(C)CC(=O)C(O)P(C)C + [H][H] | loss of hydrogen from the alcohol | 14.9 | 5.8 | -4.3 |
| CN(C)CC(O)C(O)P(C)C + ClCl ⇌ CN(C)C(Cl)C(O)C(O)P(C)C + Cl | chlorination of a saturated carbon | -33.6 | -33.0 | 24.2 |
| CN(C)CC(O)C(O)P(C)C ⇌ CN(C)CC(O)=CP(C)C + O | loss of water | 3.8 | -8.0 | 5.9 |
| CN(C)CC(O)C(O)P(C)C + C ⇌ CC(O)CN(C)C + CP(C)CO | exchange of groups with methane | 7.7 | 4.5 | -3.3 |